Isomers of C5H8FNO3 (computed, isolated molecules, 298.15 K, ±1.9 kJ/mol):

| isomer | relative enthalpy (kJ/mol) |
| --- | --- |
| NCC(=O)OC(=O)CCF | 70.6 |
| CC(=O)NC[C@H](F)C(=O)O | 0.0 |